Calculated isomers (isolated molecules, 298.15 K, machine-learned potential, ±0.9 kJ/mol)

**C12H12O3**

| isomer | enthalpy above the lowest of these (kJ/mol) |
| --- | --- |
| O=C[C@@H]1C[C@@H](Cc2ccccc2)C(=O)O1 | 0.0 |
| O=C[C@@H]1C[C@H](Cc2ccccc2)C(=O)O1 | 0.0 |

**C11H18N6OS**

| isomer | enthalpy above the lowest of these (kJ/mol) |
| --- | --- |
| CN(c1cc[nH]n1)[C@@H]1CS[C@H]2CNCN(C(N)=O)[C@H]21 | 0.0 |
| CN(c1cc[nH]n1)[C@@H]1CS[C@@H]2CNCN(C(N)=O)[C@@H]12 | 0.7 |
| CN(c1cc[nH]n1)[C@@H]1CS[C@@H]2CNCN(C(N)=O)[C@H]12 | 8.7 |
| CN(c1cc[nH]n1)[C@@H]1CS[C@H]2CNCN(C(N)=O)[C@@H]21 | 28.9 |

**C10H16**

| isomer | enthalpy above the lowest of these (kJ/mol) |
| --- | --- |
| C=C(/C=C/C(C)C)C1CC1 | 0.0 |
| C=C(/C=C\C(C)C)C1CC1 | 16.5 |

**C13H18N8O3**

| isomer | enthalpy above the lowest of these (kJ/mol) |
| --- | --- |
| O=C(N[C@@]12CCC[C@H]1CCNC2)c1cn(COc2nnno2)nn1 | 0.0 |
| O=C(N[C@@]12CCC[C@@H]1CCNC2)c1cn(COc2nnno2)nn1 | 8.5 |

**C9H15NOS**

| isomer | enthalpy above the lowest of these (kJ/mol) |
| --- | --- |
| CC(=O)N[C@@H]1CC[C@H]2CC[C@H]2S1 | 0.0 |
| CC(=O)N[C@@H]1CC[C@@H]2CC[C@@H]2S1 | 2.9 |
| CC(=O)N[C@@H]1CC[C@@H]2CC[C@H]2S1 | 19.0 |
| CC(=O)N[C@@H]1CC[C@H]2CC[C@@H]2S1 | 19.4 |

**C8H15O2P**

| isomer | enthalpy above the lowest of these (kJ/mol) |
| --- | --- |
| CC(=O)O[C@@H]1CC[C@H]1P(C)C | 0.0 |
| CC(=O)O[C@@H]1CC[C@@H]1P(C)C | 1.5 |

**C5H9N5O**

| isomer | enthalpy above the lowest of these (kJ/mol) |
| --- | --- |
| C[C@@H](N/C=N\O)c1c[nH]nn1 | 0.0 |
| C[C@@H](N/C=N/O)c1c[nH]nn1 | 10.9 |

**C8H14OS**

| isomer | enthalpy above the lowest of these (kJ/mol) |
| --- | --- |
| CS/C=C/C(=O)CC(C)C | 0.0 |
| CS/C=C\C(=O)CC(C)C | 8.3 |